Calculated tautomers (isolated molecules, 298.15 K, ±0.4 kcal/mol)

tautomer A	tautomer B	ΔH (A to B) (kcal/mol)	ΔG (A to B) (kcal/mol)	B at equilibrium (%)
CS(=O)(=O)NC(=N)S	CS(=O)(=O)NC(N)=S	-13.1	-12.9	>99
CS(=O)(=O)N=C(N)S	CS(=O)(=O)NC(N)=S	-5.4	-4.8	>99
CS(=O)N=C(S)NCO	CS(=O)NC(=S)NCO	-3.8	-4.0	>99
CS(=O)NC(S)=NCO	CS(=O)NC(=S)NCO	-13.4	-13.2	>99
CS(=O)N=C(N)S	CS(=O)NC(N)=S	-2.8	-2.6	99
CS(=O)NC(=N)S	CS(=O)NC(N)=S	-11.9	-11.5	>99
CSN=C(S)N=C(O)O	CSNC(=S)NC(=O)O	-17.3	-17.1	>99
CSNC(S)=NC(=O)O	CSNC(=S)NC(=O)O	-9.6	-9.5	>99
CSNC(=S)N=C(O)O	CSNC(=S)NC(=O)O	-10.1	-10.5	>99
CSN=C(S)NC(=O)O	CSNC(=S)NC(=O)O	-8.2	-7.6	>99